Reaction energies (computed, isolated molecules, 298.15 K, ±0.8 kcal/mol)

| reaction | type | reaction enthalpy (kcal/mol) |
| --- | --- | --- |
| COCNC(=O)C(C[N+](=O)[O-])N(C)C + methane (C) -> CC[N+](=O)[O-] + COCNC(=O)CN(C)C | exchange of groups with methane | 1.7 |
| COCNC(=O)C(C[N+](=O)[O-])N(C)C + chlorine (ClCl) -> COCNC(=O)C(C[N+](=O)[O-])N(C)CCl + hydrogen chloride (Cl) | chlorination of a saturated carbon | -31.3 |
| COCNC(=O)C(C[N+](=O)[O-])N(C)C + 3 hydrogen ([H][H]) -> COCNC(=O)C(CN)N(C)C + 2 water (O) | reduction of the nitro group with hydrogen | -102.5 |
| COCNC(=O)C(C[N+](=O)[O-])N(C)C + chlorine (ClCl) -> COCNC(=O)C(C(Cl)[N+](=O)[O-])N(C)C + hydrogen chloride (Cl) | chlorination of a saturated carbon | -23.5 |
| COCNC(=O)C(C[N+](=O)[O-])N(C)C + water (O) -> CN(C)C(C[N+](=O)[O-])C(=O)O + COCN | hydrolysis of the C(=O)-N bond | 5.8 |
| COCNC(=O)C(C[N+](=O)[O-])N(C)C + methane (C) -> CN(C)CC[N+](=O)[O-] + COCNC(C)=O | exchange of groups with methane | 3.9 |